# Proton affinities of CN(CCc1ccccc1)C(=O)CC(N)=O, computed (gas phase, 298.15 K, from a machine-learned potential, ±0.03 eV)

| ion formed | atom | proton affinity (eV) |
| --- | --- | --- |
| CN(CCc1ccccc1)C(=[OH+])CC(N)=O | O | 9.926 |